## Vibrations of Nc1nc2cocc2nc1CO, C7H7N3O2, calculated (gas phase, harmonic)

Vibrational wavenumbers, cm⁻¹: 90, 141, 143, 196, 315, 320, 359, 380, 394, 427, 482, 496, 542, 568, 584, 613, 672, 722, 727, 763, 793, 799, 874, 936, 1026, 1062, 1102, 1128, 1182, 1209, 1245, 1277, 1289, 1329, 1339, 1385, 1459, 1476, 1504, 1519, 1591, 1623, 1657, 1670, 2984, 3024, 3294, 3301, 3579, 3694, 3699
Zero-point energy: 90.0 kcal/mol
Entropy at 298.15 K (vibrations below 60 cm^-1 counted as 60): 399.9 J/(mol K)
Rotational constants (GHz): 1.781, 0.744, 0.527